# Isomers, calculated (isolated molecules, 298.15 K)

## C15H25N4P (±0.013 eV)

| isomer | enthalpy above the lowest of these (eV) |
| --- | --- |
| CP(C)[C@@H]1CC[C@H]2N[C@H](NCc3cccnn3)C[C@@H]2C1 | 0.000 |
| CP(C)[C@@H]1CC[C@H]2N[C@@H](NCc3cccnn3)C[C@H]2C1 | 0.031 |
| CP(C)[C@@H]1CC[C@@H]2N[C@H](NCc3cccnn3)C[C@H]2C1 | 0.043 |
| CP(C)[C@@H]1CC[C@@H]2N[C@@H](NCc3cccnn3)C[C@H]2C1 | 0.053 |

## C16H22ClN7 (±0.015 eV)

| isomer | enthalpy above the lowest of these (eV) |
| --- | --- |
| C[C@@H]1CCC[C@@H](Cl)N[C@@H]1CCc1cnccc1/C=N/c1nnn[nH]1 | 0.000 |
| C[C@@H]1CCC[C@@H](Cl)N[C@H]1CCc1cnccc1/C=N/c1nnn[nH]1 | 0.105 |
| C[C@@H]1CCC[C@H](Cl)N[C@@H]1CCc1cnccc1/C=N/c1nnn[nH]1 | 0.194 |
| C[C@@H]1CCC[C@@H](Cl)N[C@H]1CCc1cnccc1/C=N\c1nnn[nH]1 | 0.227 |

## C8H12N4O3S (±0.03 eV)

| isomer | enthalpy above the lowest of these (eV) |
| --- | --- |
| CN(C)c1ncc(C(N)=O)cc1S(N)(=O)=O | 0.000 |
| O=C(O)c1n[nH]c(CN[C@@H]2CCOCS2)n1 | 0.378 |
| CC(=O)CNCOc1snnc1NC(C)=O | 1.099 |
| CS(=O)(=O)[C@@]1(Nc2cncnn2)CCCO1 | 1.699 |
| CC(C)NNCOC(=O)c1nnsc1C=O | 2.103 |
| O=S(=O)(NC1CCOCC1)c1nccnn1 | 2.274 |
| CO[C@@H](C(=O)[C@@H](C)SC)c1nnn(C=O)n1 | 2.274 |
| C#Cc1nc([C@@H](COC)CS(N)(=O)=O)n[nH]1 | 2.431 |
| CC[C@@](S)(N/C=N/O)NC(=O)c1cnoc1 | 2.709 |
| C1N[C@@H]2O[C@H](CSc3nnon3)CC[C@@H]2O1 | 3.328 |
| CN(c1nnco1)[C@@]1([N+](=O)[O-])CCCSC1 | 3.718 |
| O=S(=O)(N[C@@]12CCCC[C@@H]1C2)c1nnon1 | 4.046 |

## C10H16O2 (±0.01 eV)

| isomer | enthalpy above the lowest of these (eV) |
| --- | --- |
| COC(=O)[C@@H]1CCC[C@H]1C1CC1 | 0.000 |
| COC(=O)[C@@H]1CCC[C@@H]1C1CC1 | 0.037 |

## C14H19N3O3SSi (±0.014 eV)

| isomer | enthalpy above the lowest of these (eV) |
| --- | --- |
| Cc1ccc(C(=O)O[C@@H](c2nccnn2)[C@H](O)[Si](C)(C)C)s1 | 0.000 |
| Cc1ccc(C(=O)O[C@@H](c2nccnn2)[C@@H](O)[Si](C)(C)C)s1 | 0.002 |

## C6H5N3O (±0.02 eV)

| isomer | enthalpy above the lowest of these (eV) |
| --- | --- |
| N#CCc1nccc(O)n1 | 0.000 |
| N#C[C@@H]1CC(=O)N(C#N)C1 | 0.704 |
| COc1ccnc(C#N)n1 | 0.735 |
| [N-]=[N+]=Cc1ncccc1O | 1.669 |

## C8H15NO2S (±0.01 eV)

| isomer | enthalpy above the lowest of these (eV) |
| --- | --- |
| CN(/C=C/S(C)(=O)=O)CC1CC1 | 0.000 |
| CN(/C=C\S(C)(=O)=O)CC1CC1 | 0.306 |

## C10H10N6O2S (±0.013 eV)

| isomer | enthalpy above the lowest of these (eV) |
| --- | --- |
| N#C[C@@H](O)[C@@H](CCc1nc[nH]n1)C(=O)c1csnn1 | 0.000 |
| N#C[C@@H](O)[C@H](CCc1nc[nH]n1)C(=O)c1csnn1 | 0.056 |